Computed bonds broken and formed (gas phase, 298.15 K, bond dissociation enthalpies in kcal/mol, ±0.4 kcal/mol):

CBr (bromomethane) + S (hydrogen sulfide) -> CS (methanethiol) + Br (hydrogen bromide); broken C-Br in CBr (bromomethane) 70.2, S-H in S (hydrogen sulfide) 90.9; formed C-S in CS (methanethiol) 74.4, Br-H in Br (hydrogen bromide) 87.2; ΔH 161.1 - 161.6 = -0.5 kcal/mol